Weakest bonds (calculated, gas phase, 298.15 K, machine-learned potential, ±0.4 kcal/mol):

molecule	weakest bond	bond dissociation enthalpy (kcal/mol)
CS(=O)CC(=O)OO	O-O	47.6
OC=CCOO	O-O	42.9
C#CCCOOC	O-O	38.3
C=C(C)C(C)OO	O-O	45.5
OCCC=CCOO	O-O	45.3